Reaction enthalpies from bond strengths (calculated, isolated molecules, 298.15 K, bond dissociation enthalpies in kcal/mol, machine-learned potential, ±0.6 kcal/mol)

NC(Br)C(=O)O + hydrogen peroxide, OO → NC(O)Br + O=C(O)O: ΔH -71.0 kcal/mol
  broken: C-C in NC(Br)C(=O)O 87.2, O-O in hydrogen peroxide, OO 50.1
  formed: C-O in NC(O)Br 97.1, C-O in O=C(O)O 111.2

NC(C(=O)O)c1ccc(C(F)(F)F)cc1 + chlorine, ClCl → NC(C(=O)O)c1ccc(C(F)(F)F)c(Cl)c1 + hydrogen chloride, Cl: ΔH -26.2 kcal/mol
  broken: C-H in NC(C(=O)O)c1ccc(C(F)(F)F)cc1 114.2, Cl-Cl in chlorine, ClCl 57.8
  formed: C-Cl in NC(C(=O)O)c1ccc(C(F)(F)F)c(Cl)c1 95.2, H-Cl in hydrogen chloride, Cl 103.0